Bonds broken and formed (calculated, isolated molecules, 298.15 K, bond dissociation enthalpies in kJ/mol, ±2 kJ/mol)

NC(=O)CC(O)CS + hydrogen bromide (Br) -> NBr + O=CCC(O)CS; broken N-C in NC(=O)CC(O)CS 423.6, Br-H in hydrogen bromide (Br) 364.7; formed N-Br in NBr 217.8, C-H in O=CCC(O)CS 377.2; ΔH 788.3 - 595.0 = 193.3 kJ/mol